Computed positions (Å), a relaxed molecule. Atoms in the order of the SMILES, hydrogens last

COCC#CC(C)(C)C:

Positions:
C1 1.928 2.025 2.134
O2 1.842 2.733 0.916
C3 2.036 1.897 -0.203
C4 0.982 0.886 -0.362
C5 0.109 0.058 -0.464
C6 -0.965 -0.939 -0.587
C7 -1.493 -1.275 0.811
C8 -2.097 -0.364 -1.442
C9 -0.410 -2.205 -1.246
H10 1.143 1.269 2.209
H11 2.902 1.535 2.232
H12 1.810 2.752 2.931
H13 2.051 2.553 -1.070
H14 3.010 1.397 -0.135
H15 -1.884 -0.384 1.299
H16 -2.297 -2.009 0.734
H17 -0.703 -1.690 1.434
H18 -1.739 -0.118 -2.441
H19 -2.501 0.540 -0.990
H20 -2.899 -1.097 -1.532
H21 -0.017 -1.984 -2.238
H22 0.393 -2.632 -0.646
H23 -1.203 -2.946 -1.344